# Electron affinities of radicals, computed (gas phase, 298.15 K, machine-learned potential, ±0.5 kcal/mol)

{"radical": "CON1CCN([S])CC1", "anion": "CON1CCN([S-])CC1", "electron_affinity_kcal_per_mol": 34.2}
{"radical": "CSN1CCN([S])CC1", "anion": "CSN1CCN([S-])CC1", "electron_affinity_kcal_per_mol": 34.8}
{"radical": "CSN1CC[N]CC1", "anion": "CSN1CC[N-]CC1", "electron_affinity_kcal_per_mol": 24.5}
{"radical": "FN1CCN([S])CC1", "anion": "FN1CCN([S-])CC1", "electron_affinity_kcal_per_mol": 38.6}
{"radical": "[NH]CN1CCN(F)CC1", "anion": "[NH-]CN1CCN(F)CC1", "electron_affinity_kcal_per_mol": 30.9}
{"radical": "[NH]CN1CCN(S)CC1", "anion": "[NH-]CN1CCN(S)CC1", "electron_affinity_kcal_per_mol": 28.9}
{"radical": "NCN1CCN([S])CC1", "anion": "NCN1CCN([S-])CC1", "electron_affinity_kcal_per_mol": 33.5}